## Geometry and vibrations of C=C[C@H](C[C@@H](C=C)N(C)C)C1CCC1, C13H23N, computed (gas phase, Å, at the energy minimum)

37
C=C[C@H](C[C@@H](C=C)N(C)C)C1CCC1
H 2.8986 -1.2670 2.5645
C 1.1726 -0.0620 1.0122
H -1.7663 1.8436 -1.5889
H 3.2422 -0.7759 -0.6504
C -0.7054 -0.5091 -0.6613
H 1.7765 1.8275 0.0176
H -4.5434 0.5783 -1.8847
C -3.5492 0.7770 -2.2819
H 0.2204 1.9212 2.5481
H -2.8017 -0.6733 -0.2019
H 1.9519 2.2847 2.3845
H 0.4246 -3.6782 -1.6053
N 1.4291 0.2094 2.4347
H -1.9200 -0.4317 -3.1136
H 1.4474 -1.1089 0.8614
C 2.7594 -0.2191 2.8277
H -0.0990 -0.0374 -1.4422
C -0.4662 -1.9872 -0.7108
H -3.2357 -1.4613 -2.5212
C -2.7139 -0.5191 -2.3704
C 2.9955 0.2784 -0.6763
H 3.5761 0.9097 -1.3345
H -3.0168 1.8051 -0.3286
H -0.5986 1.1367 0.7056
C -2.1655 -0.2078 -0.9605
H -3.6404 1.3863 -3.1780
H -0.9848 -2.5778 0.0405
C -2.5923 1.2642 -1.1718
H 3.5597 0.3651 2.3514
H 2.8596 -0.1191 3.9079
C 2.0076 0.7676 0.0724
C 1.2198 1.5934 2.8257
C 0.3050 -2.6040 -1.6058
H -0.8794 -0.4139 1.4899
H 0.8395 -2.0424 -2.3617
H 1.3070 1.6658 3.9091
C -0.3140 0.0814 0.6962

Harmonic vibrations (cm^-1): 24, 53, 62, 71, 77, 86, 99, 142, 183, 228, 250, 255, 263, 271, 285, 317, 379, 392, 420, 431, 463, 487, 572, 631, 693, 702, 786, 801, 842, 878, 903, 911, 934, 938, 944, 961, 971, 995, 1022, 1027, 1037, 1051, 1058, 1071, 1101, 1115, 1125, 1131, 1149, 1187, 1198, 1204, 1226, 1230, 1256, 1258, 1262, 1272, 1290, 1294, 1305, 1308, 1320, 1331, 1356, 1361, 1390, 1400, 1442, 1461, 1463, 1469, 1481, 1489, 1490, 1492, 1504, 1510, 1516, 1524, 1684, 1689, 2957, 2962, 3016, 3025, 3034, 3045, 3046, 3054, 3066, 3070, 3075, 3079, 3110, 3116, 3116, 3123, 3128, 3130, 3130, 3139, 3140, 3227, 3229
Zero-point energy: 9.130 eV
Entropy at 298.15 K (vibrations below 60 cm^-1 counted as 60): 539.4 J/(mol K)
Rotational constants (GHz): 1.058, 0.372, 0.326